# Geometry and vibrations (computed, gas phase, Å, at the energy minimum)

## CC(=O)Oc1cccc(CCC(C)C)c1, C13H18O2

Harmonic vibrations (cm^-1): 15, 32, 48, 60, 64, 85, 98, 167, 196, 228, 249, 270, 300, 325, 340, 374, 411, 434, 449, 491, 522, 539, 593, 621, 686, 704, 744, 775, 804, 867, 891, 898, 924, 930, 933, 963, 971, 988, 1001, 1020, 1032, 1037, 1070, 1097, 1133, 1151, 1174, 1178, 1201, 1221, 1252, 1268, 1273, 1314, 1340, 1342, 1365, 1384, 1399, 1406, 1409, 1422, 1477, 1481, 1482, 1488, 1492, 1499, 1503, 1512, 1519, 1527, 1639, 1658, 1820, 3013, 3021, 3024, 3030, 3041, 3060, 3066, 3089, 3094, 3100, 3109, 3112, 3142, 3177, 3183, 3193, 3196, 3212
Zero-point energy: 7.714 eV
Entropy at 298.15 K (vibrations below 60 cm^-1 counted as 60): 534.0 J/(mol K)
Rotational constants (GHz): 0.900, 0.350, 0.287

33
CC(=O)Oc1cccc(CCC(C)C)c1 C13H18O2
H -0.706 1.241 -1.520
H 5.515 0.546 1.200
H -1.685 -1.822 -3.284
C -1.734 1.187 0.365
C -1.823 -0.589 -1.504
C -3.197 -1.126 -1.123
C -1.574 -0.777 -2.995
H 4.986 2.110 0.599
H -3.983 -0.564 -1.633
H -2.442 1.462 -1.649
C -0.656 0.477 1.140
H -1.981 -0.882 2.135
C -0.950 -0.583 1.996
C -1.666 0.885 -1.136
H -0.182 -2.075 3.334
H 5.492 0.861 -0.558
H -3.295 -2.173 -1.411
H -1.066 -1.158 -0.957
H -1.632 2.264 0.511
C 1.390 -0.888 2.494
O 3.008 0.560 1.538
H 2.194 -1.394 3.006
O 3.012 0.211 -0.698
H -3.381 -1.062 -0.051
C 1.675 0.167 1.642
C 0.677 0.853 0.973
H -0.569 -0.454 -3.269
C 4.993 1.042 0.387
H -2.709 0.907 0.764
C 3.579 0.553 0.301
C 0.062 -1.257 2.671
H -2.288 -0.191 -3.579
H 0.938 1.670 0.313

## COC(=O)c1ccc(C)c([C@@H](C)O)c1O, C11H14O4

Harmonic vibrations (cm^-1): 52, 79, 92, 105, 145, 149, 172, 183, 209, 224, 257, 280, 297, 327, 358, 387, 409, 435, 469, 504, 536, 578, 585, 598, 622, 718, 759, 793, 801, 805, 846, 874, 930, 965, 977, 1020, 1054, 1057, 1072, 1112, 1134, 1184, 1186, 1203, 1234, 1248, 1276, 1313, 1332, 1352, 1382, 1403, 1417, 1421, 1457, 1472, 1486, 1497, 1498, 1502, 1504, 1508, 1510, 1536, 1625, 1668, 1723, 3038, 3041, 3070, 3101, 3106, 3118, 3132, 3137, 3155, 3186, 3188, 3222, 3430, 3796
Zero-point energy: 6.486 eV
Entropy at 298.15 K (vibrations below 60 cm^-1 counted as 60): 502.0 J/(mol K)
Rotational constants (GHz): 1.075, 0.396, 0.308

29
COC(=O)c1ccc(C)c([C@@H](C)O)c1O C11H14O4
C 0.922 2.356 -0.551
C -3.403 -3.433 0.663
O -2.109 -2.822 0.758
O -3.009 -1.031 -0.230
C 1.803 0.246 0.566
C -0.508 0.326 -0.110
H 3.866 0.145 1.126
H 2.429 -1.589 1.490
H 1.856 2.754 -0.164
H 1.826 1.749 -2.419
H 0.209 -2.658 1.332
H -0.920 2.881 -0.308
C 3.173 0.856 0.683
H 3.566 1.149 -0.291
H 1.128 3.379 -2.429
H -2.308 0.453 -0.665
C 0.365 -1.658 0.957
O -0.065 3.251 -0.066
C 0.744 0.950 -0.010
H 0.073 1.958 -2.498
O -1.510 1.022 -0.692
H -4.133 -2.855 1.222
C -0.709 -0.976 0.378
H 3.156 1.748 1.310
H -3.714 -3.495 -0.376
C 0.991 2.359 -2.074
H -3.284 -4.421 1.090
C 1.601 -1.056 1.044
C -2.039 -1.586 0.266

## O=C(N[C@@]12CNCCS[C@@H]1CN2)[C@H]1CC[C@H]2CCCC[C@H]2NC1, C17H30N4OS

Harmonic vibrations (cm^-1): 16, 21, 25, 62, 92, 110, 127, 134, 157, 170, 201, 212, 235, 252, 275, 277, 287, 306, 313, 317, 330, 337, 357, 383, 397, 402, 410, 439, 444, 483, 526, 549, 601, 611, 640, 651, 698, 710, 715, 747, 750, 779, 790, 795, 818, 832, 848, 863, 884, 904, 905, 918, 929, 948, 959, 962, 993, 994, 998, 1008, 1016, 1028, 1048, 1058, 1070, 1078, 1095, 1104, 1106, 1114, 1130, 1142, 1146, 1163, 1176, 1182, 1188, 1194, 1212, 1223, 1233, 1236, 1252, 1258, 1263, 1275, 1282, 1294, 1306, 1308, 1322, 1328, 1329, 1342, 1352, 1356, 1366, 1372, 1375, 1380, 1383, 1385, 1388, 1395, 1397, 1400, 1414, 1426, 1470, 1482, 1485, 1488, 1488, 1490, 1493, 1494, 1502, 1510, 1512, 1516, 1518, 1522, 1728, 2942, 2944, 2989, 3004, 3006, 3013, 3018, 3024, 3025, 3027, 3032, 3033, 3033, 3052, 3054, 3065, 3072, 3080, 3086, 3089, 3097, 3101, 3103, 3104, 3115, 3124, 3522, 3524, 3537, 3630
Zero-point energy: 12.890 eV
Entropy at 298.15 K (vibrations below 60 cm^-1 counted as 60): 624.7 J/(mol K)
Rotational constants (GHz): 0.645, 0.097, 0.095

53
O=C(N[C@@]12CNCCS[C@@H]1CN2)[C@H]1CC[C@H]2CCCC[C@H]2NC1 C17H30N4OS
H -0.873 1.708 2.993
N 0.493 0.108 2.801
C 3.261 0.250 -4.920
S 1.148 -1.524 -5.007
C -1.586 -1.455 5.222
H 4.153 0.550 -4.365
H 1.814 0.148 1.218
C 0.565 0.355 -0.911
H 0.128 -1.429 -2.841
C -2.255 -0.270 1.582
H -2.671 0.686 1.244
H 3.555 0.128 -5.963
C 0.142 -0.783 -3.713
H -1.531 -0.904 -0.324
H 0.523 -1.046 5.228
C 0.921 0.683 1.537
H -0.311 -0.446 6.648
H -0.912 1.447 -1.803
H -2.031 -0.488 -3.553
H 1.262 0.163 3.454
H 1.374 2.556 -3.452
N -0.698 1.055 -4.300
H -2.665 -2.155 3.488
H 1.583 1.198 -5.574
C 1.659 1.506 -3.582
H 2.717 -1.088 -3.280
C -1.223 -0.325 -4.269
N -0.064 0.934 -1.968
H -3.051 -1.008 1.460
H -0.921 -2.058 3.266
C -0.129 0.539 0.431
H 2.366 1.265 -2.789
C 0.366 0.723 -3.355
H -1.451 -2.448 5.652
C -1.781 -1.554 3.712
C -0.397 -0.564 5.567
H -2.490 -1.033 5.673
C -0.709 0.696 3.394
H -2.797 0.312 3.549
C 2.782 -1.098 -4.369
C -1.935 -0.174 3.074
O 1.577 -0.315 -1.054
H -1.320 1.813 -4.048
H -1.421 1.308 5.320
C -0.542 0.805 4.909
H -1.508 -0.713 -5.244
H 3.469 -1.894 -4.656
C -1.101 -0.634 0.645
H 1.179 1.749 1.627
N 2.296 1.333 -4.868
H -0.730 1.452 0.375
H 0.321 1.437 5.134
H -0.550 -1.502 1.005

## O=C(N[C@@]12CNCCS[C@H]1CN2)[C@@H]1CC[C@@H]2CCCC[C@H]2NC1, C17H30N4OS

Harmonic vibrations (cm^-1): 9, 27, 38, 62, 80, 102, 118, 140, 161, 180, 197, 210, 243, 245, 262, 271, 283, 308, 318, 322, 335, 364, 385, 401, 413, 431, 446, 460, 491, 499, 513, 538, 556, 565, 587, 631, 662, 706, 727, 732, 757, 783, 800, 823, 838, 856, 863, 872, 882, 910, 914, 931, 951, 958, 964, 980, 989, 997, 1014, 1021, 1034, 1038, 1042, 1059, 1072, 1073, 1099, 1117, 1120, 1131, 1137, 1138, 1145, 1153, 1163, 1168, 1192, 1204, 1208, 1220, 1227, 1240, 1254, 1262, 1271, 1276, 1285, 1289, 1306, 1306, 1318, 1320, 1334, 1343, 1350, 1355, 1362, 1365, 1369, 1374, 1380, 1382, 1389, 1397, 1400, 1405, 1411, 1434, 1455, 1481, 1485, 1488, 1491, 1492, 1495, 1502, 1504, 1508, 1508, 1512, 1521, 1524, 1713, 2904, 2989, 3005, 3008, 3012, 3012, 3016, 3020, 3022, 3024, 3028, 3030, 3039, 3050, 3061, 3065, 3070, 3071, 3072, 3075, 3081, 3082, 3109, 3111, 3112, 3124, 3531, 3536, 3555, 3570
Zero-point energy: 12.900 eV
Entropy at 298.15 K (vibrations below 60 cm^-1 counted as 60): 624.2 J/(mol K)
Rotational constants (GHz): 0.622, 0.099, 0.096

53
O=C(N[C@@]12CNCCS[C@H]1CN2)[C@@H]1CC[C@@H]2CCCC[C@H]2NC1 C17H30N4OS
C -2.193 -2.595 -3.025
H 2.317 -4.913 -2.968
N 1.342 0.933 2.275
H -2.106 -0.476 -2.708
H -1.394 2.822 5.346
H -2.396 -2.783 -1.968
H 2.265 0.365 0.491
H 2.302 1.107 2.536
C -0.362 -1.571 -3.093
H -2.625 1.074 1.690
C 0.696 -0.949 -4.000
H 0.969 1.810 4.775
N 0.019 -1.485 -1.692
H -0.702 -3.164 -4.502
C 1.061 2.605 4.029
C -0.772 -3.024 -3.426
C -0.045 -0.318 -1.007
H 2.125 2.840 3.936
C 2.261 -2.851 -3.615
H 1.020 1.589 0.286
H 0.239 -2.346 -1.213
O -0.374 0.730 -1.552
H -0.898 -0.815 2.226
H 2.213 -1.565 -5.195
H -1.623 3.743 2.445
C 0.288 3.839 4.480
C -1.206 3.550 4.551
H -1.033 0.994 3.617
H 1.252 -0.197 -3.432
N -1.771 -1.206 -3.325
C -0.944 1.735 2.812
H 0.629 2.893 1.954
H 0.658 4.180 5.448
H -1.368 1.754 0.682
C 0.267 -0.407 0.474
S 0.073 -4.357 -2.590
H 1.484 -4.643 -4.505
C -1.044 -0.306 1.273
H 0.464 4.651 3.769
C 1.639 -4.246 -3.502
C -1.717 2.985 3.231
C 1.280 0.680 0.838
H 3.279 -2.998 -3.981
C 0.541 2.080 2.697
H -3.013 -2.967 -3.634
H 0.708 -1.385 0.682
H 0.190 -0.451 -4.825
C -1.542 1.114 1.550
N 1.553 -1.994 -4.566
H -1.812 -0.867 0.734
H 2.340 -2.392 -2.624
H -1.755 4.456 4.814
H -2.780 2.745 3.309

## NC[C@@H](Br)CCC(=O)O, C5H10BrNO2

Harmonic vibrations (cm^-1): 35, 44, 80, 138, 178, 187, 262, 298, 324, 357, 470, 514, 532, 553, 631, 661, 809, 863, 874, 911, 985, 1019, 1076, 1120, 1129, 1157, 1169, 1209, 1237, 1303, 1318, 1332, 1393, 1403, 1413, 1432, 1466, 1471, 1486, 1669, 1811, 3032, 3043, 3062, 3082, 3092, 3106, 3121, 3501, 3586, 3770
Zero-point energy: 4.260 eV
Entropy at 298.15 K (vibrations below 60 cm^-1 counted as 60): 430.5 J/(mol K)
Rotational constants (GHz): 1.637, 0.628, 0.516

19
NC[C@@H](Br)CCC(=O)O C5H10BrNO2
C 0.442 -0.041 -0.934
H 0.517 2.640 -0.383
H -0.286 -4.143 0.409
Br -2.097 1.128 -0.328
O 0.725 -2.172 0.905
N -0.062 2.816 1.602
C -0.141 -1.414 -1.219
H -1.020 3.071 1.400
H 0.410 0.561 -1.842
C 0.094 -2.388 -0.098
C 0.477 2.022 0.516
H 0.305 -1.845 -2.116
H -0.343 0.104 1.076
C -0.242 0.721 0.186
O -0.487 -3.577 -0.347
H 1.506 1.753 0.767
H -0.075 2.280 2.460
H 1.490 -0.153 -0.648
H -1.214 -1.363 -1.406